## Computed electron affinities of radicals (gas phase, 298.15 K, machine-learned potential, ±0.02 eV)

| radical | anion | electron affinity (eV) |
| --- | --- | --- |
| O=C1[CH]C(S)CCN1 | O=C1[CH-]C(S)CCN1 | 1.802 |
| CSCOC(=O)[CH]Cl | CSCOC(=O)[CH-]Cl | 2.219 |
| O=C1CC([S])CCN1 | O=C1CC([S-])CCN1 | 2.495 |
| O=C1CC(S)CC[N]1 | O=C1CC(S)CC[N-]1 | 2.682 |
| O=[N+]([O-])c1coc([S])n1 | O=[N+]([O-])c1coc([S-])n1 | 3.480 |